Conformers (calculated, isolated molecules, atoms numbered as in the SMILES, hydrogens last, from a machine-learned potential, ±0.004 eV)

**O=CCC(=O)/N=C/[SiH3]**

conformer,shape,energy above the lowest (eV)
1,O1-C2-C3-C4 2°; C2-C3-C4-O5 -107°; C3-C4-N6-C7 -117°,0.000
2,O1-C2-C3-C4 -133°; C2-C3-C4-O5 -11°; C3-C4-N6-C7 -132°,0.031
3,O1-C2-C3-C4 127°; C2-C3-C4-O5 -115°; C3-C4-N6-C7 138°,0.048
4,O1-C2-C3-C4 -126°; C2-C3-C4-O5 112°; C3-C4-N6-C7 -138°,0.048
5,O1-C2-C3-C4 -142°; C2-C3-C4-O5 2°; C3-C4-N6-C7 133°,0.049

**O=CCC(=O)/N=C\[SiH3]**

conformer,shape,energy above the lowest (eV)
1,O1-C2-C3-C4 3°; C2-C3-C4-O5 -110°; C3-C4-N6-C7 -133°,0.000
2,O1-C2-C3-C4 -135°; C2-C3-C4-O5 -6°; C3-C4-N6-C7 -148°,0.024
3,O1-C2-C3-C4 -126°; C2-C3-C4-O5 117°; C3-C4-N6-C7 -152°,0.029
4,O1-C2-C3-C4 127°; C2-C3-C4-O5 -120°; C3-C4-N6-C7 165°,0.030
5,O1-C2-C3-C4 125°; C2-C3-C4-O5 -129°; C3-C4-N6-C7 -157°,0.039

**OCC[C@H]1CC[C@@H](OC(F)(F)F)C1**

conformer,shape,energy above the lowest (eV)
1,H14-O1-C2-C3 -178°; O1-C2-C3-C4 -60°; C2-C3-C4-C5 -180°; C6-C7-O8-C9 -99°; C7-O8-C9-F10 56°,0.000
2,H14-O1-C2-C3 179°; O1-C2-C3-C4 59°; C2-C3-C4-C5 59°; C6-C7-O8-C9 -149°; C7-O8-C9-F10 -56°,0.001
3,H14-O1-C2-C3 -67°; O1-C2-C3-C4 -59°; C2-C3-C4-C5 177°; C6-C7-O8-C9 -149°; C7-O8-C9-F10 -175°,0.012
4,H14-O1-C2-C3 65°; O1-C2-C3-C4 59°; C2-C3-C4-C5 62°; C6-C7-O8-C9 -99°; C7-O8-C9-F10 -64°,0.016
5,H14-O1-C2-C3 179°; O1-C2-C3-C4 60°; C2-C3-C4-C5 61°; C6-C7-O8-C9 -87°; C7-O8-C9-F10 178°,0.016